Computed conformers (isolated molecules, atoms numbered as in the SMILES, hydrogens last, from a machine-learned potential, ±0.1 kcal/mol)

CC(C)c1cccc(/C=C/CN(C)C)c1:

conformer,shape,ΔE (kcal/mol)
1,C1-C2-C4-C5 -63°; C7-C8-C9-C10 170°; C9-C10-C11-N12 123°; C10-C11-N12-C13 -67°,0.00
2,C1-C2-C4-C5 116°; C7-C8-C9-C10 -13°; C9-C10-C11-N12 125°; C10-C11-N12-C13 -68°,0.03
3,C1-C2-C4-C5 116°; C7-C8-C9-C10 164°; C9-C10-C11-N12 123°; C10-C11-N12-C13 -69°,0.05
4,C1-C2-C4-C5 63°; C7-C8-C9-C10 -4°; C9-C10-C11-N12 -125°; C10-C11-N12-C13 67°,0.07
5,C1-C2-C4-C5 110°; C7-C8-C9-C10 168°; C9-C10-C11-N12 -125°; C10-C11-N12-C13 -171°,0.10

CC(=O)N[C@@H]1Cc2cccnc2C1:

conformer,shape,ΔE (kcal/mol)
1,C1-C2-N4-C5 178°; C2-N4-C5-C6 -74°,0.00
2,C1-C2-N4-C5 179°; C2-N4-C5-C6 -74°,0.53
3,C1-C2-N4-C5 177°; C2-N4-C5-C6 62°,1.42
4,C1-C2-N4-C5 11°; C2-N4-C5-C6 -154°,3.28
5,C1-C2-N4-C5 -14°; C2-N4-C5-C6 -80°,3.30

C[C@@H](c1c[nH]c(C(N)=O)c1)c1ccc2nn[nH]c2c1:

conformer,shape,ΔE (kcal/mol)
1,C1-C2-C3-C4 5°; N5-C6-C7-N8 -179°; C6-C7-N8-H26 173°; C1-C2-C11-C12 84°,0.00
2,C1-C2-C3-C4 -7°; N5-C6-C7-N8 178°; C6-C7-N8-H26 -13°; C1-C2-C11-C12 -72°,0.14
3,C1-C2-C3-C4 -148°; N5-C6-C7-N8 179°; C6-C7-N8-H26 -15°; C1-C2-C11-C12 71°,0.56
4,C1-C2-C3-C4 -175°; N5-C6-C7-N8 -180°; C6-C7-N8-H26 -14°; C1-C2-C11-C12 -75°,1.00